# Calculated bond strengths (isolated molecules, 298.15 K, machine-learned potential, ±0.5 kcal/mol)

## 3-bromopyridine (Brc1cccnc1)

bond	radicals formed	bond dissociation enthalpy (kcal/mol)
C-H	Brc1[c]ccnc1 + hydrogen atom ([H])	113.4
C-H	Brc1c[c]cnc1 + hydrogen atom ([H])	113.1
C-H	Brc1[c]nccc1 + hydrogen atom ([H])	108.5
C-H	Brc1cc[c]nc1 + hydrogen atom ([H])	108.1
C-Br	bromine atom ([Br]) + [c]1cccnc1	81.7

## Brc1cccnc1Br

bond	radicals formed	bond dissociation enthalpy (kcal/mol)
C-H	Brc1c[c]cnc1Br + hydrogen atom ([H])	114.0
C-H	Brc1[c]ccnc1Br + hydrogen atom ([H])	113.4
C-H	Brc1cc[c]nc1Br + hydrogen atom ([H])	108.8
C-Br	bromine atom ([Br]) + Brc1[c]cccn1	80.7
C-Br	Brc1[c]nccc1 + bromine atom ([Br])	76.5

## Brc1ncccc1-c1cccs1

bond	radicals formed	bond dissociation enthalpy (kcal/mol)
C-C	Brc1[c]cccn1 + [c]1cccs1	122.6
C-H	Brc1ncccc1-c1cc[c]s1 + hydrogen atom ([H])	117.7
C-H	Brc1ncccc1-c1c[c]cs1 + hydrogen atom ([H])	115.6
C-H	Brc1ncccc1-c1[c]ccs1 + hydrogen atom ([H])	114.0
C-H	Brc1nc[c]cc1-c1cccs1 + hydrogen atom ([H])	113.9
C-H	Brc1ncc[c]c1-c1cccs1 + hydrogen atom ([H])	112.5
C-H	Brc1n[c]ccc1-c1cccs1 + hydrogen atom ([H])	108.5
C-Br	bromine atom ([Br]) + [c]1ncccc1-c1cccs1	74.5

## 2-propargylpyridine (C#CCc1ccccn1)

bond	radicals formed	bond dissociation enthalpy (kcal/mol)
C-H	[C]#CCc1ccccn1 + hydrogen atom ([H])	133.4
C-C	[C]#C + [CH2]c1ccccn1	114.0
C-H	C#CCc1[c]cccn1 + hydrogen atom ([H])	113.7
C-H	C#CCc1cc[c]cn1 + hydrogen atom ([H])	113.7
C-H	C#CCc1c[c]ccn1 + hydrogen atom ([H])	111.9
C-H	C#CCc1ccc[c]n1 + hydrogen atom ([H])	107.3
C-C	C#C[CH2] + [c]1ccccn1	88.2
C-H	C#C[CH]c1ccccn1 + hydrogen atom ([H])	81.1

## 3-propargylpyridine (C#CCc1cccnc1)

bond	radicals formed	bond dissociation enthalpy (kcal/mol)
C-H	[C]#CCc1cccnc1 + hydrogen atom ([H])	133.6
C-H	C#CCc1c[c]cnc1 + hydrogen atom ([H])	113.0
C-H	C#CCc1[c]ccnc1 + hydrogen atom ([H])	112.9
C-C	[C]#C + [CH2]c1cccnc1	112.2
C-H	C#CCc1cc[c]nc1 + hydrogen atom ([H])	107.8
C-H	C#CCc1[c]nccc1 + hydrogen atom ([H])	106.5
C-C	C#C[CH2] + [c]1cccnc1	91.5
C-H	C#C[CH]c1cccnc1 + hydrogen atom ([H])	79.6

## C#CCc1cccnc1-c1ccc(OC)cc1

bond	radicals formed	bond dissociation enthalpy (kcal/mol)
C-H	[C]#CCc1cccnc1-c1ccc(OC)cc1 + hydrogen atom ([H])	133.3
C-H	C#CCc1c[c]cnc1-c1ccc(OC)cc1 + hydrogen atom ([H])	113.4
C-C	C#CCc1[c]nccc1 + COc1cc[c]cc1	112.8
C-H	C#CCc1cccnc1-c1c[c]c(OC)cc1 + hydrogen atom ([H])	112.6
C-C	[C]#C + [CH2]c1cccnc1-c1ccc(OC)cc1	112.3
C-H	C#CCc1[c]ccnc1-c1ccc(OC)cc1 + hydrogen atom ([H])	112.0
C-H	C#CCc1cccnc1-c1[c]cc(OC)cc1 + hydrogen atom ([H])	111.5
C-H	C#CCc1cc[c]nc1-c1ccc(OC)cc1 + hydrogen atom ([H])	106.9
C-O	C#CCc1cccnc1-c1cc[c]cc1 + methoxy radical (C[O])	102.1
C-H	C#CCc1cccnc1-c1ccc(O[CH2])cc1 + hydrogen atom ([H])	97.6
C-C	C#C[CH2] + COc1ccc(-c2[c]cccn2)cc1	88.0
C-H	C#C[CH]c1cccnc1-c1ccc(OC)cc1 + hydrogen atom ([H])	79.7
C-O	C#CCc1cccnc1-c1ccc([O])cc1 + methyl radical ([CH3])	64.0

## C#CCc1cccnc1-c1ccncc1

bond	radicals formed	bond dissociation enthalpy (kcal/mol)
C-H	[C]#CCc1cccnc1-c1ccncc1 + hydrogen atom ([H])	133.5
C-H	C#CCc1c[c]cnc1-c1ccncc1 + hydrogen atom ([H])	113.5
C-H	C#CCc1[c]ccnc1-c1ccncc1 + hydrogen atom ([H])	112.3
C-C	[C]#C + [CH2]c1cccnc1-c1ccncc1	112.3
C-H	C#CCc1cccnc1-c1[c]cncc1 + hydrogen atom ([H])	111.6
C-C	C#CCc1[c]nccc1 + [c]1ccncc1	110.9
C-H	C#CCc1cccnc1-c1c[c]ncc1 + hydrogen atom ([H])	107.4
C-H	C#CCc1cc[c]nc1-c1ccncc1 + hydrogen atom ([H])	107.3
C-C	C#C[CH2] + [c]1cccnc1-c1ccncc1	88.3
C-H	C#C[CH]c1cccnc1-c1ccncc1 + hydrogen atom ([H])	79.9

## C#CCc1cccnc1C#CC

bond	radicals formed	bond dissociation enthalpy (kcal/mol)
C-H	[C]#CCc1cccnc1C#CC + hydrogen atom ([H])	133.3
C-C	C#CCc1[c]nccc1 + [C]#CC	132.4
C-C	[C]#Cc1ncccc1CC#C + methyl radical ([CH3])	125.5
C-H	C#CCc1c[c]cnc1C#CC + hydrogen atom ([H])	113.4
C-H	C#CCc1[c]ccnc1C#CC + hydrogen atom ([H])	112.2
C-C	[C]#C + [CH2]c1cccnc1C#CC	111.2
C-H	C#CCc1cc[c]nc1C#CC + hydrogen atom ([H])	107.3
C-C	C#C[CH2] + CC#Cc1[c]cccn1	92.0
C-H	C#CCc1cccnc1C#C[CH2] + hydrogen atom ([H])	88.8
C-H	C#C[CH]c1cccnc1C#CC + hydrogen atom ([H])	78.7